**Calculated reaction enthalpies from bond strengths (gas phase, 298.15 K, bond dissociation enthalpies in kJ/mol, from a machine-learned potential, ±1.9 kJ/mol)**

CC(C)C1=NCCO1 + F -> FC1=NCCO1 + CCC
Broken: C-C in CC(C)C1=NCCO1 448, F-H in F 570
Formed: C-F in FC1=NCCO1 547, C-H in CCC 412
ΔH = 1018 - 959 = 59 kJ/mol

CC1=NCCO1 + F -> FCC1=NCCO1 + [H][H]
Broken: C-H in CC1=NCCO1 397, F-H in F 570
Formed: C-F in FCC1=NCCO1 420, H-H in [H][H] 435
ΔH = 967 - 855 = 112 kJ/mol